Tautomers (computed, isolated molecules, 298.15 K, ±0.5 kcal/mol):

tautomer A,tautomer B,ΔH (A to B) (kcal/mol),ΔG (A to B) (kcal/mol)
Cc1ncccc1C(F)(F)F,C=C1NC=CC=C1C(F)(F)F,21.6,21.8
O=C(Nc1ccccc1)Nc1ccns1,OC(=Nc1ccccc1)Nc1ccns1,12.3,12.2
O=C(Nc1ccccc1)Nc1ccns1,OC(=Nc1ccns1)Nc1ccccc1,13.5,13.4
O=C(Nc1ccccc1)Nc1ccns1,OC(=Nc1ccccc1)N=C1CC=NS1,29.8,29.7
O=C(Nc1ccccc1)Nc1ccns1,OC(=Nc1ccccc1)N=c1cc[nH]s1,16.0,16.8
CC(=O)NC(C)CCC(N)=O,CC(=O)NC(C)CCC(=N)O,14.9,14.3
CC(=O)NC(C)CCC(N)=O,CC(O)=NC(C)CCC(=N)O,25.5,26.1
CC(=O)NC(C)CCC(N)=O,C=C(O)NC(C)CCC(=N)O,39.8,40.0
C=C(OC(C)=O)C1CO1,C=C(O)OC(=C)C1CO1,25.6,26.1
FC(F)(F)c1nc(-c2ccccc2)c[nH]1,FC(F)(F)c1ncc(-c2ccccc2)[nH]1,1.0,1.0
C#CC1CCN(C(N)=O)C(=O)C1,C#CC1CCN(C(=N)O)C(=O)C1,15.3,15.8
C#CC1CCN(C(N)=O)C(=O)C1,C#CC1C=C(O)N(C(N)=O)CC1,20.7,21.2
C#CC1CCN(C(N)=O)C(=O)C1,C#CC1C=C(O)N(C(=N)O)CC1,36.9,37.1
CC(=O)C1CC(S)CO1,CC(O)=C1CC(S)CO1,5.8,6.1
CC(=O)C1CC(S)CO1,C=C(O)C1CC(S)CO1,10.3,10.9
CC(=O)c1cnc([N+](=O)[O-])cn1,C=C(O)c1cnc([N+](=O)[O-])cn1,7.6,8.4